Computed positions (pm), relaxed molecules. Atoms in no particular order

atom x y z
H1 290.8 227.2 -44.7
O2 -184.7 -143.5 255.5
H3 151.6 324.6 3.3
C4 189.0 255.0 -71.5
H5 41.8 -191.9 64.9
H6 -118.7 -247.1 24.3
C7 104.1 136.5 -79.1
C8 -49.9 -81.7 -95.5
H9 -150.2 -50.9 -125.6
N10 38.1 -243.1 -283.3
H11 191.3 305.8 -167.7
C12 -58.6 -157.4 38.7
B13 -116.8 -74.1 160.4
C14 34.8 38.2 -87.9
C15 0.0 -170.9 -201.6
O16 -101.7 60.2 175.9
H17 -212.6 -86.6 327.7
H18 -48.4 99.9 106.2

Bonds of each atom but hydrogen, with their lengths:
O2: B13 135.9, H17 96.1
C4: H1 108.9, H3 108.8, C7 146.0, H11 108.8
C7: C4 146.0, C14 120.6
C8: H9 109.2, C12 154.3, C14 147.0, C15 147.3
N10: C15 115.5
C12: H5 109.3, H6 108.9, C8 154.3, B13 158.5
B13: O2 135.9, C12 158.5, O16 136.0
C14: C7 120.6, C8 147.0
C15: C8 147.3, N10 115.5
O16: B13 136.0, H18 96.3

Triple bonds: C7#C14, N10#C15

SMILES: CC#C[C@@H](C#N)CB(O)O

Atoms in the order of the SMILES: C4, C7, C14, C8, C15, N10, C12, B13, O16, O2

atom x y z
H1 -110.7 276.5 46.1
O2 -168.7 30.7 187.7
H3 -4.7 -184.4 -114.2
C4 -22.1 -223.4 -13.9
H5 185.9 -253.2 35.1
O6 -107.1 51.8 -145.9
H7 -230.2 -170.6 -27.6
C8 -29.6 209.6 16.6
C9 100.1 -196.8 71.9
O10 130.2 -57.7 76.5
H11 -37.1 -331.2 -23.1
N12 252.2 113.1 -150.7
C13 -137.5 -15.9 80.4
H14 81.7 -227.3 175.0
C15 -149.2 -161.7 45.2
H16 183.6 -34.7 -0.3
H17 30.1 191.0 105.7
C18 52.9 273.5 -94.8
H19 -7.6 287.6 -184.1
H20 -179.1 -213.4 136.3
H21 91.7 370.2 -63.4
C22 165.7 186.9 -129.5
C23 -90.8 79.5 -29.2

Bonds of each atom but hydrogen, with their lengths:
O2: C13 121.1
C4: H3 109.0, C9 151.7, H11 109.2, C15 153.1
O6: C23 121.0
C8: H1 109.2, H17 108.9, C18 152.6, C23 150.9
C9: C4 151.7, H5 109.1, O10 142.4, H14 109.1
O10: C9 142.4, H16 96.3
N12: C22 115.7
C13: O2 121.1, C15 150.4, C23 152.6
C15: C4 153.1, H7 109.3, C13 150.4, H20 108.9
C18: C8 152.6, H19 108.8, H21 108.8, C22 146.4
C22: N12 115.7, C18 146.4
C23: O6 121.0, C8 150.9, C13 152.6

Double bonds: O2=C13, O6=C23
Triple bond: N12#C22

SMILES: N#CCCC(=O)C(=O)CCCO

Atoms in the order of the SMILES: N12, C22, C18, C8, C23, O6, C13, O2, C15, C4, C9, O10

atom x y z
H1 -231.7 -400.0 139.4
H2 -224.7 153.8 82.8
O3 24.0 -37.8 -237.3
H4 130.6 343.4 -190.1
H5 165.6 -249.3 190.2
C6 -96.1 -110.6 23.2
H7 359.0 170.1 -94.1
N8 5.8 -453.6 246.3
H9 -48.4 147.1 90.0
C10 -131.3 12.0 -55.3
H11 -218.2 272.5 -129.3
C12 -25.9 194.4 -189.2
C13 -189.6 -210.8 47.3
H14 -83.9 346.7 -42.8
C15 32.0 -126.4 76.2
C16 119.1 235.6 -173.3
C17 -29.5 -338.1 175.7
H18 180.0 182.1 -247.0
H19 -71.7 -499.0 291.6
C20 -157.4 -323.1 122.7
C21 -36.1 42.8 -170.8
H22 -55.6 218.9 -291.3
O23 161.1 202.4 -42.5
C24 298.4 228.4 -24.2
H25 320.5 334.7 -38.6
H26 82.2 -440.4 310.5
C27 -134.3 143.8 23.1
H28 -289.6 -201.2 7.0
C29 65.2 -238.3 151.1
H30 -229.2 -2.6 -102.7
H31 323.5 200.2 77.7
C32 -120.9 252.9 -84.1
H33 107.0 -50.4 57.7

Bonds of each atom but hydrogen, with their lengths:
O3: C21 120.5
C6: C10 149.8, C13 139.2, C15 139.5
N8: C17 139.9, H19 100.6, H26 100.7
C10: C6 149.8, C21 152.8, C27 153.4, H30 109.7
C12: C16 151.6, C21 153.1, H22 109.1, C32 153.3
C13: C6 139.2, C20 139.0, H28 108.2
C15: C6 139.5, C29 138.7, H33 108.4
C16: H4 109.7, C12 151.6, H18 109.6, O23 141.3
C17: N8 139.9, C20 139.3, C29 139.8
C20: H1 108.2, C13 139.0, C17 139.3
C21: O3 120.5, C10 152.8, C12 153.1
O23: C16 141.3, C24 140.9
C24: H7 109.3, O23 140.9, H25 109.5, H31 108.7
C27: H2 108.8, H9 108.9, C10 153.4, C32 153.5
C29: H5 108.3, C15 138.7, C17 139.8
C32: H11 109.1, C12 153.3, H14 109.0, C27 153.5

Double bond: O3=C21
Aromatic bonds: C6:C13, C6:C15, C13:C20, C15:C29, C17:C20, C17:C29

SMILES: COC[C@@H]1CC[C@H](c2ccc(N)cc2)C1=O

Atoms in the order of the SMILES: C24, O23, C16, C12, C32, C27, C10, C6, C13, C20, C17, N8, C29, C15, C21, O3

atom x y z
H1 -161.7 -7.9 30.8
H2 84.7 16.4 -327.5
C3 -26.1 -79.1 -171.9
C4 -69.3 -35.3 288.6
C5 -87.8 -85.8 49.6
O6 -119.7 -107.5 -242.2
C7 90.8 4.0 -219.6
H8 -171.3 -198.9 207.6
H9 4.3 -209.8 194.9
H10 -52.3 132.9 439.5
C11 88.3 140.1 -155.3
N12 -10.5 -128.4 -41.3
H13 188.2 297.1 -143.2
C14 -80.2 -141.5 188.9
O15 198.4 210.9 -185.6
O16 -0.6 182.8 -86.5
C17 -60.3 54.5 368.5
H18 185.2 -44.6 -195.3

Bonds of each atom but hydrogen, with their lengths:
C3: O6 120.5, C7 151.2, N12 140.5
C4: C14 146.1, C17 120.5
C5: H1 109.0, N12 126.7, C14 150.2
O6: C3 120.5
C7: H2 108.8, C3 151.2, C11 150.5, H18 108.9
C11: C7 150.5, O15 134.4, O16 120.2
N12: C3 140.5, C5 126.7
C14: C4 146.1, C5 150.2, H8 109.3, H9 108.8
O15: C11 134.4, H13 96.6
O16: C11 120.2
C17: C4 120.5, H10 106.1

Double bonds: C3=O6, C5=N12, C11=O16
Triple bond: C4#C17

SMILES: C#CC/C=N/C(=O)CC(=O)O

Atoms in the order of the SMILES: C17, C4, C14, C5, N12, C3, O6, C7, C11, O16, O15

atom x y z
H1 -136.4 112.1 -96.2
C2 43.0 83.1 70.4
N3 -132.7 -83.1 78.9
H4 53.7 -320.7 -169.2
C5 -33.3 -23.8 -8.6
H6 245.2 -155.9 -174.3
H7 -175.4 -161.3 30.6
N8 -7.7 256.3 232.9
H9 129.1 -27.3 -233.2
O10 -87.9 33.9 -126.2
H11 117.3 128.2 4.4
H12 -64.3 331.0 268.7
C13 144.5 -117.1 -175.5
H14 -57.6 -188.0 -228.6
C15 62.1 -132.6 -51.4
O16 -150.2 225.8 61.5
H17 94.9 36.2 153.8
H18 107.4 -184.3 32.0
H19 71.9 225.2 284.9
C20 -47.7 193.3 120.3
H21 -206.2 -15.9 97.2
C22 30.5 -215.3 -172.7

Bonds of each atom but hydrogen, with their lengths:
C2: C5 153.3, H11 109.1, H17 108.9, C20 151.2
N3: C5 145.1, H7 101.3, H21 101.3
C5: C2 153.3, N3 145.1, O10 141.9, C15 150.9
N8: H12 100.3, H19 100.0, C20 135.1
O10: H1 96.8, C5 141.9
C13: H6 107.9, H9 107.8, C15 149.8, C22 150.5
C15: C5 150.9, C13 149.8, H18 108.1, C22 150.2
O16: C20 122.6
C20: C2 151.2, N8 135.1, O16 122.6
C22: H4 108.0, C13 150.5, H14 107.9, C15 150.2

Double bond: O16=C20

SMILES: NC(=O)C[C@@](N)(O)C1CC1

Atoms in the order of the SMILES: N8, C20, O16, C2, C5, N3, O10, C15, C13, C22

atom x y z
S1 -10.3 -254.8 239.1
O2 -140.7 -313.6 251.0
H3 -316.5 386.9 -54.0
C4 -276.7 291.5 -22.9
H5 -345.9 210.1 -7.5
H6 50.1 -43.6 -368.1
H7 -119.0 19.5 -198.7
C8 80.7 7.1 -277.5
H9 177.3 -302.9 105.0
H10 -230.3 -132.4 123.8
C11 -25.4 -101.1 158.9
C12 253.9 102.5 -140.3
C13 158.7 136.7 -44.8
H14 358.0 126.1 -123.5
C15 -146.0 -65.6 112.9
C16 -79.1 148.0 36.8
H17 288.8 9.9 -330.8
H18 189.2 186.4 46.5
C19 -146.0 275.9 -4.3
H20 24.6 -363.8 33.2
O21 71.7 -236.3 355.3
H22 -29.7 162.7 133.6
H23 64.6 -42.2 152.3
C24 215.0 37.2 -256.7
C25 24.5 106.7 -65.5
O26 -180.5 48.8 52.9
H27 -77.6 358.4 -20.5
C28 82.3 -352.1 124.4
C29 -14.4 42.2 -182.7
H30 98.7 -448.3 172.5

Bonds of each atom but hydrogen, with their lengths:
S1: O2 143.5, C11 174.0, O21 143.4, C28 176.6
O2: S1 143.5
C4: H3 107.9, H5 107.9, C19 132.9
C8: H6 108.2, C24 139.2, C29 138.8
C11: S1 174.0, C15 133.9, H23 107.8
C12: C13 139.1, H14 108.1, C24 139.0
C13: C12 139.1, H18 108.3, C25 139.1
C15: H10 108.1, C11 133.9, O26 133.7
C16: C19 150.1, H22 109.7, C25 151.3, O26 142.8
C19: C4 132.9, C16 150.1, H27 108.4
O21: S1 143.4
C24: C8 139.2, C12 139.0, H17 108.1
C25: C13 139.1, C16 151.3, C29 139.3
O26: C15 133.7, C16 142.8
C28: S1 176.6, H9 108.7, H20 108.6, H30 108.8
C29: H7 108.2, C8 138.8, C25 139.3

Double bonds: S1=O2, S1=O21, C4=C19, C11=C15
Aromatic bonds: C8:C24, C8:C29, C12:C13, C12:C24, C13:C25, C25:C29

SMILES: C=C[C@@H](O/C=C/S(C)(=O)=O)c1ccccc1

Atoms in the order of the SMILES: C4, C19, C16, O26, C15, C11, S1, C28, O2, O21, C25, C13, C12, C24, C8, C29

atom x y z
C1 -248.6 403.5 -87.9
S2 -195.1 531.6 -193.6
C3 136.2 -292.4 -46.3
C4 -4.0 -95.9 54.6
H5 -61.3 -158.5 122.5
C6 -183.8 71.2 62.1
C7 271.6 -308.9 26.0
H8 -90.1 267.9 -108.5
C9 127.7 -148.6 11.5
H10 354.4 -278.8 -38.0
C11 229.1 -194.1 119.8
H12 294.2 -405.5 70.4
H13 -337.6 212.7 71.3
H14 59.8 -355.7 -1.3
C15 -185.5 287.9 -61.2
H16 176.3 -232.4 207.3
H17 -80.9 473.4 -232.3
H18 -344.1 425.7 -41.5
H19 175.9 -78.4 -56.8
H20 304.1 -122.1 152.0
H21 -237.8 6.5 130.3
H22 132.8 -303.5 -154.4
C23 -241.0 188.8 28.3
H24 2.6 84.1 -51.0
C25 -55.4 22.2 16.6

Bonds of each atom but hydrogen, with their lengths:
C1: S2 174.5, C15 134.4, H18 108.5
S2: C1 174.5, H17 133.9
C3: C7 154.4, C9 155.2, H14 108.9, H22 108.7
C4: H5 108.7, C9 148.3, C25 134.3
C6: H21 108.4, C23 135.1, C25 144.8
C7: C3 154.4, H10 108.9, C11 154.2, H12 108.7
C9: C3 155.2, C4 148.3, C11 155.2, H19 109.2
C11: C7 154.2, C9 155.2, H16 109.1, H20 108.8
C15: C1 134.4, H8 108.3, C23 144.6
C23: C6 135.1, H13 108.4, C15 144.6
C25: C4 134.3, C6 144.8, H24 108.5

Double bonds: C1=C15, C4=C25, C6=C23

SMILES: S/C=C/C=C\C=C\C1CCC1

Atoms in the order of the SMILES: S2, C1, C15, C23, C6, C25, C4, C9, C3, C7, C11

atom x y z
H1 -284.3 -116.5 -217.2
H2 -218.2 -173.1 -62.8
C3 96.5 -133.2 27.0
H4 110.1 -193.9 233.4
H5 32.5 -311.9 131.0
S6 -168.2 57.8 -110.4
H7 251.9 59.6 -75.9
H8 -242.1 -3.0 178.1
H9 202.9 -154.9 16.7
H10 -83.1 155.8 78.2
C11 -196.8 -115.3 -152.5
H12 32.7 293.7 -225.3
C13 40.4 -204.5 149.6
C14 147.9 93.3 -74.3
C15 75.7 17.5 37.0
C16 83.9 327.9 -136.3
C17 -73.7 51.6 46.8
C18 144.1 241.6 -54.4
H19 -149.8 -207.8 263.5
H20 118.8 49.9 132.6
H21 103.4 67.9 -170.7
H22 84.0 434.0 -116.1
H23 -112.8 -159.0 -205.9
H24 48.0 -170.3 -63.4
C25 -93.2 -150.5 191.1
H26 193.2 279.3 34.9
C27 -144.1 -35.7 145.5

Bonds of each atom but hydrogen, with their lengths:
C3: H9 109.1, C13 152.5, C15 152.5, H24 109.1
S6: C11 180.4, C17 183.5
C11: H1 108.8, H2 108.8, S6 180.4, H23 108.7
C13: C3 152.5, H4 109.5, H5 109.3, C25 150.0
C14: H7 109.3, C15 152.8, C18 149.7, H21 109.2
C15: C3 152.5, C14 152.8, C17 153.6, H20 109.8
C16: H12 108.2, C18 133.3, H22 108.0
C17: S6 183.5, H10 109.2, C15 153.6, C27 149.4
C18: C14 149.7, C16 133.3, H26 108.7
C25: C13 150.0, H19 108.3, C27 133.6
C27: H8 108.3, C17 149.4, C25 133.6

Double bonds: C16=C18, C25=C27

SMILES: C=CC[C@@H]1CCC=C[C@@H]1SC

Atoms in the order of the SMILES: C16, C18, C14, C15, C3, C13, C25, C27, C17, S6, C11